# Effects of one substituent (calculated, isolated molecules, 298.15 K, machine-learned potential, ±0.5 kcal/mol)

## Bond dissociation enthalpy

substituent,molecule,product,bond dissociation enthalpy (kcal/mol)
dimethylamino,CN(C)c1ccc(N(C)C)nc1,CN(C)c1c[c]c(N(C)C)nc1 + [H],110.5
tert-butyl,CN(C)c1ccc(C(C)(C)C)cn1,CN(C)c1[c]cc(C(C)(C)C)cn1 + [H],110.7
methylthio,CSc1ccc(N(C)C)nc1,CSc1c[c]c(N(C)C)nc1 + [H],110.8
isopropyl,CC(C)c1ccc(N(C)C)nc1,CC(C)c1c[c]c(N(C)C)nc1 + [H],110.8
aminomethyl,CN(C)c1ccc(CN)cn1,CN(C)c1[c]cc(CN)cn1 + [H],110.8
benzyl,CN(C)c1ccc(Cc2ccccc2)cn1,CN(C)c1[c]cc(Cc2ccccc2)cn1 + [H],110.8
ethyl,CCc1ccc(N(C)C)nc1,CCc1c[c]c(N(C)C)nc1 + [H],110.9
cyclopropyl,CN(C)c1ccc(C2CC2)cn1,CN(C)c1[c]cc(C2CC2)cn1 + [H],110.9
vinyl,C=Cc1ccc(N(C)C)nc1,C=Cc1c[c]c(N(C)C)nc1 + [H],110.9
acetamido,CC(=O)Nc1ccc(N(C)C)nc1,CC(=O)Nc1c[c]c(N(C)C)nc1 + [H],111.0
phenyl,CN(C)c1ccc(-c2ccccc2)cn1,CN(C)c1[c]cc(-c2ccccc2)cn1 + [H],111.0
bromo,CN(C)c1ccc(Br)cn1,CN(C)c1[c]cc(Br)cn1 + [H],111.1
fluoro,CN(C)c1ccc(F)cn1,CN(C)c1[c]cc(F)cn1 + [H],111.1
formyl,CN(C)c1ccc(C=O)cn1,CN(C)c1[c]cc(C=O)cn1 + [H],111.2
ethynyl,C#Cc1ccc(N(C)C)nc1,C#Cc1c[c]c(N(C)C)nc1 + [H],111.2
carboxy,CN(C)c1ccc(C(=O)O)cn1,CN(C)c1[c]cc(C(=O)O)cn1 + [H],111.5
trifluoromethyl,CN(C)c1ccc(C(F)(F)F)cn1,CN(C)c1[c]cc(C(F)(F)F)cn1 + [H],111.6
methylsulfonyl,CN(C)c1ccc(S(C)(=O)=O)cn1,CN(C)c1[c]cc(S(C)(=O)=O)cn1 + [H],111.6
cyano,CN(C)c1ccc(C#N)cn1,CN(C)c1[c]cc(C#N)cn1 + [H],111.7
nitro,CN(C)c1ccc([N+](=O)[O-])cn1,CN(C)c1[c]cc([N+](=O)[O-])cn1 + [H],111.8

## Deprotonation enthalpy

substituent,molecule,product,deprotonation enthalpy (kcal/mol)
carboxy,CN(C)CS(=O)(=O)NCC(=O)O,CN(C)CS(=O)(=O)[N-]CC(=O)O,328.8
methylsulfonyl,CN(C)CS(=O)(=O)NCS(C)(=O)=O,CN(C)CS(=O)(=O)[N-]CS(C)(=O)=O,330.1
nitro,CN(C)CS(=O)(=O)NC[N+](=O)[O-],CN(C)CS(=O)(=O)[N-]C[N+](=O)[O-],331.6
cyano,CN(C)CS(=O)(=O)NCC#N,CN(C)CS(=O)(=O)[N-]CC#N,334.2
trifluoromethyl,CN(C)CS(=O)(=O)NCC(F)(F)F,CN(C)CS(=O)(=O)[N-]CC(F)(F)F,336.1
carbamoyl,CN(C)CS(=O)(=O)NCC(N)=O,CN(C)CS(=O)(=O)[N-]CC(N)=O,336.7
acetoxy,CC(=O)OCNS(=O)(=O)CN(C)C,CC(=O)OC[N-]S(=O)(=O)CN(C)C,338.0
fluoro,CN(C)CS(=O)(=O)NCF,CN(C)CS(=O)(=O)[N-]CF,338.0
acetamido,CC(=O)NCNS(=O)(=O)CN(C)C,CC(=O)NC[N-]S(=O)(=O)CN(C)C,338.8
mercapto,CN(C)CS(=O)(=O)NCS,CN(C)CS(=O)(=O)[N-]CS,339.4
formyl,CN(C)CS(=O)(=O)NCC=O,CN(C)CS(=O)(=O)[N-]CC=O,339.6
hydroxymethyl,CN(C)CS(=O)(=O)NCCO,CN(C)CS(=O)(=O)[N-]CCO,340.5
phenyl,CN(C)CS(=O)(=O)NCc1ccccc1,CN(C)CS(=O)(=O)[N-]Cc1ccccc1,342.6
hydroxy,CN(C)CS(=O)(=O)NCO,CN(C)CS(=O)(=O)[N-]CO,342.8
benzyl,CN(C)CS(=O)(=O)NCCc1ccccc1,CN(C)CS(=O)(=O)[N-]CCc1ccccc1,343.4
tert-butyl,CN(C)CS(=O)(=O)NCC(C)(C)C,CN(C)CS(=O)(=O)[N-]CC(C)(C)C,344.0
vinyl,C=CCNS(=O)(=O)CN(C)C,C=CC[N-]S(=O)(=O)CN(C)C,344.2
methoxy,COCNS(=O)(=O)CN(C)C,COC[N-]S(=O)(=O)CN(C)C,344.3
cyclopropyl,CN(C)CS(=O)(=O)NCC1CC1,CN(C)CS(=O)(=O)[N-]CC1CC1,345.1
dimethylamino,CN(C)CNS(=O)(=O)CN(C)C,CN(C)C[N-]S(=O)(=O)CN(C)C,345.3